# Calculated bonds broken and formed (isolated molecules, 298.15 K, bond dissociation enthalpies in kJ/mol, machine-learned potential, ±2 kJ/mol)

2-aminothiophene, Nc1cccs1 + hydrogen fluoride, F -> NF + thiophene, c1ccsc1: ΔH 223.5 kJ/mol
  broken: N-C in 2-aminothiophene, Nc1cccs1 438.2, F-H in hydrogen fluoride, F 570.3
  formed: N-F in NF 291.8, C-H in thiophene, c1ccsc1 493.2

C#CCC(=O)C[N+](=O)[O-] + bromine, BrBr -> C#CCC(=O)Br + O=[N+]([O-])CBr: ΔH -21.8 kJ/mol
  broken: C-C in C#CCC(=O)C[N+](=O)[O-] 339.0, Br-Br in bromine, BrBr 192.5
  formed: C-Br in C#CCC(=O)Br 288.0, C-Br in O=[N+]([O-])CBr 265.3